Geometry, computed (gas phase, Å, at the energy minimum):

35
C11H20N2O2
C 2.924 0.940 1.157
H -1.919 0.826 1.129
O -3.086 -0.864 0.987
H 1.319 2.189 1.760
H 4.225 -0.570 0.832
C -2.054 -0.020 0.456
C 1.432 1.202 1.307
H 0.265 0.619 -2.573
C 0.930 -1.458 -2.200
H 1.011 0.479 2.008
C 1.441 -1.233 -0.757
H -0.229 1.786 0.055
C -0.806 -0.863 0.327
H 1.369 -2.104 -0.106
H -5.884 2.176 0.898
C 2.858 -0.706 -0.663
C 0.674 1.176 -0.021
H 3.529 -1.480 -1.043
H -1.083 -1.814 -0.137
H -1.092 -0.478 -2.288
H 3.409 1.086 2.122
H -5.035 -0.941 1.553
C 0.284 -0.211 -0.520
O -5.835 1.254 1.154
H 2.984 0.171 -1.317
C -4.274 -0.280 1.155
H 1.291 1.666 -0.781
H 1.682 -1.345 -2.981
N 3.234 -0.415 0.717
H -0.418 -1.102 1.320
H 3.334 1.693 0.465
H -2.381 0.372 -0.509
H 0.435 -2.417 -2.336
N -4.484 0.943 0.868
C -0.051 -0.276 -2.038

Structure: O/N=C/OCC[C@@]12CCCNC[C@@H]1CC2